A distorted molecule: calculated forces (eV/Å, ±0.009) and positions (Å); atoms in the order of the SMILES, hydrogens last

# NC(=O)/N=C/C=C\c1ccncc1

Energy above the relaxed shape: 4.977 eV

N1: force (-7.082, 2.981, 2.903); at (3.908, 0.692, -2.744)
C2: force (12.934, -14.907, 0.527); at (2.614, 0.849, -2.084)
O3: force (-10.735, 12.686, -0.964); at (1.908, 1.643, -2.153)
N4: force (-3.737, 2.084, 0.909); at (2.423, -0.521, -1.306)
C5: force (6.157, -3.583, -1.466); at (1.181, -0.466, -0.713)
C6: force (2.461, -1.142, -0.635); at (0.764, -1.640, 0.019)
C7: force (-2.147, 2.069, 2.613); at (-0.324, -1.748, 0.761)
C8: force (-1.348, -5.155, -1.785); at (-1.255, -0.519, 1.157)
C9: force (-2.572, 1.079, -0.088); at (-0.876, 0.745, 1.280)
C10: force (10.316, 5.081, 1.221); at (-2.039, 1.627, 1.452)
N11: force (-5.118, 3.091, 0.539); at (-3.179, 1.315, 1.683)
C12: force (1.984, -0.531, 0.496); at (-3.552, 0.121, 1.399)
C13: force (6.215, -5.138, -1.318); at (-2.737, -0.847, 1.194)
H14: force (3.034, -4.866, 0.492); at (4.270, -0.129, -2.594)
H15: force (1.789, 2.471, -2.184); at (4.163, 1.455, -3.224)
H16: force (-2.328, 3.123, -0.406); at (0.626, 0.354, -0.828)
H17: force (-1.652, 1.064, 0.066); at (1.561, -2.466, -0.050)
H18: force (0.225, 0.003, -0.576); at (-0.564, -2.623, 1.370)
H19: force (0.803, 0.597, -0.152); at (0.127, 1.063, 1.304)
H20: force (-1.728, -2.197, -0.563); at (-1.600, 2.742, 1.670)
H21: force (-7.542, -1.195, 0.094); at (-4.472, -0.071, 1.367)
H22: force (0.073, 2.379, 0.276); at (-2.981, -1.972, 1.019)